## Bond lengths and angles (computed, gas phase, atoms numbered as in the SMILES, hydrogens last)

### CC(C)N(O)[C@H]1N[C@H](S(N)(=O)=O)N[C@@H]1C#N

{"bond": "C1-C2", "length_angstrom": 1.519}
{"bond": "C2-C3", "length_angstrom": 1.522}
{"bond": "C2-N4", "length_angstrom": 1.473}
{"bond": "N4-O5", "length_angstrom": 1.424}
{"bond": "N4-C6", "length_angstrom": 1.450}
{"bond": "C6-N7", "length_angstrom": 1.467}
{"bond": "N7-C8", "length_angstrom": 1.441}
{"bond": "C8-S9", "length_angstrom": 1.818}
{"bond": "S9-N10", "length_angstrom": 1.639}
{"bond": "S9=O11", "length_angstrom": 1.426}
{"bond": "S9=O12", "length_angstrom": 1.434}
{"bond": "C8-N13", "length_angstrom": 1.438}
{"bond": "N13-C14", "length_angstrom": 1.463}
{"bond": "C14-C15", "length_angstrom": 1.471}
{"bond": "C15#N16", "length_angstrom": 1.156}
{"bond": "C14-C6", "length_angstrom": 1.546}
{"bond": "C1-H17", "length_angstrom": 1.090}
{"bond": "C1-H18", "length_angstrom": 1.086}
{"bond": "C1-H19", "length_angstrom": 1.089}
{"bond": "C2-H20", "length_angstrom": 1.100}
{"bond": "C3-H21", "length_angstrom": 1.089}
{"bond": "C3-H22", "length_angstrom": 1.090}
{"bond": "C3-H23", "length_angstrom": 1.088}
{"bond": "O5-H24", "length_angstrom": 0.973}
{"bond": "C6-H25", "length_angstrom": 1.086}
{"bond": "N7-H26", "length_angstrom": 1.013}
{"bond": "C8-H27", "length_angstrom": 1.091}
{"bond": "N10-H28", "length_angstrom": 1.011}
{"bond": "N10-H29", "length_angstrom": 1.010}
{"bond": "N13-H30", "length_angstrom": 1.006}
{"bond": "C14-H31", "length_angstrom": 1.088}

{"angle": "C1-C2-C3", "value_degrees": 110.3}
{"angle": "C1-C2-N4", "value_degrees": 108.5}
{"angle": "C3-C2-N4", "value_degrees": 110.5}
{"angle": "C2-N4-O5", "value_degrees": 108.1}
{"angle": "C2-N4-C6", "value_degrees": 114.2}
{"angle": "O5-N4-C6", "value_degrees": 107.0}
{"angle": "N4-C6-N7", "value_degrees": 112.8}
{"angle": "N4-C6-C14", "value_degrees": 109.9}
{"angle": "N7-C6-C14", "value_degrees": 103.3}
{"angle": "C6-N7-C8", "value_degrees": 108.8}
{"angle": "N7-C8-S9", "value_degrees": 111.9}
{"angle": "N7-C8-N13", "value_degrees": 107.2}
{"angle": "S9-C8-N13", "value_degrees": 109.5}
{"angle": "C8-S9-N10", "value_degrees": 101.2}

### CC(C)N(O)[C@H]1N[C@@H](S(N)(=O)=O)N[C@@H]1C#N

{"bond": "C1-C2", "length_angstrom": 1.519}
{"bond": "C2-C3", "length_angstrom": 1.523}
{"bond": "C2-N4", "length_angstrom": 1.485}
{"bond": "N4-O5", "length_angstrom": 1.444}
{"bond": "N4-C6", "length_angstrom": 1.477}
{"bond": "C6-N7", "length_angstrom": 1.435}
{"bond": "N7-C8", "length_angstrom": 1.438}
{"bond": "C8-S9", "length_angstrom": 1.839}
{"bond": "S9-N10", "length_angstrom": 1.630}
{"bond": "S9=O11", "length_angstrom": 1.433}
{"bond": "S9=O12", "length_angstrom": 1.428}
{"bond": "C8-N13", "length_angstrom": 1.447}
{"bond": "N13-C14", "length_angstrom": 1.469}
{"bond": "C14-C15", "length_angstrom": 1.471}
{"bond": "C15#N16", "length_angstrom": 1.156}
{"bond": "C14-C6", "length_angstrom": 1.535}
{"bond": "C1-H17", "length_angstrom": 1.089}
{"bond": "C1-H18", "length_angstrom": 1.090}
{"bond": "C1-H19", "length_angstrom": 1.088}
{"bond": "C2-H20", "length_angstrom": 1.092}
{"bond": "C3-H21", "length_angstrom": 1.089}
{"bond": "C3-H22", "length_angstrom": 1.089}
{"bond": "C3-H23", "length_angstrom": 1.090}
{"bond": "O5-H24", "length_angstrom": 0.960}
{"bond": "C6-H25", "length_angstrom": 1.091}
{"bond": "N7-H26", "length_angstrom": 1.009}
{"bond": "C8-H27", "length_angstrom": 1.092}
{"bond": "N10-H28", "length_angstrom": 1.012}
{"bond": "N10-H29", "length_angstrom": 1.021}
{"bond": "N13-H30", "length_angstrom": 1.008}
{"bond": "C14-H31", "length_angstrom": 1.087}

{"angle": "C1-C2-C3", "value_degrees": 111.4}
{"angle": "C1-C2-N4", "value_degrees": 108.6}
{"angle": "C3-C2-N4", "value_degrees": 114.3}
{"angle": "C2-N4-O5", "value_degrees": 107.6}
{"angle": "C2-N4-C6", "value_degrees": 113.0}
{"angle": "O5-N4-C6", "value_degrees": 102.8}
{"angle": "N4-C6-N7", "value_degrees": 114.4}
{"angle": "N4-C6-C14", "value_degrees": 109.4}
{"angle": "N7-C6-C14", "value_degrees": 100.8}
{"angle": "C6-N7-C8", "value_degrees": 109.5}
{"angle": "N7-C8-S9", "value_degrees": 113.4}
{"angle": "N7-C8-N13", "value_degrees": 105.4}
{"angle": "S9-C8-N13", "value_degrees": 110.3}
{"angle": "C8-S9-N10", "value_degrees": 107.6}